# Bond dissociation enthalpies, calculated (isolated molecules, 298.15 K, machine-learned potential, ±0.019 eV)

## O=CC([SiH3])CBr

bond: radicals formed; bond dissociation enthalpy (eV)
C-C: [CH]=O + [SiH3][CH]CBr; 3.409
C-Si: O=C[CH]CBr + [SiH3]; 3.286
C-C: O=C[CH][SiH3] + [CH2]Br; 3.481
C-Br: [CH2]C([SiH3])C=O + [Br]; 2.934
C-H: O=[C]C([SiH3])CBr + [H]; 3.887
C-H: O=C[C]([SiH3])CBr + [H]; 3.852
Si-H: O=CC([SiH2])CBr + [H]; 3.992
C-H: O=CC([SiH3])[CH]Br + [H]; 4.205

## O=CCC(C=O)CCl

C-C: [CH]=O + [CH2]C(C=O)CCl; 3.687
C-C: [CH2]C=O + O=C[CH]CCl; 3.263
C-C: O=CC[CH]CCl + [CH]=O; 3.540
C-C: O=C[CH]CC=O + [CH2]Cl; 3.439
C-Cl: [CH2]C(C=O)CC=O + [Cl]; 3.661
C-H: O=[C]CC(C=O)CCl + [H]; 3.921
C-H: O=C[CH]C(C=O)CCl + [H]; 4.027
C-H: O=CC[C](C=O)CCl + [H]; 3.859
C-H: O=[C]C(CCl)CC=O + [H]; 3.908
C-H: O=CCC([CH]Cl)C=O + [H]; 4.259

## O=CCC(O)C=O

C-C: [CH]=O + [CH2]C(O)C=O; 3.639
C-C: [CH2]C=O + O=C[CH]O; 2.758
C-O: O=C[CH]CC=O + [OH]; 3.791
C-C: O=CC[CH]O + [CH]=O; 3.429
C-H: O=[C]CC(O)C=O + [H]; 3.914
C-H: O=C[CH]C(O)C=O + [H]; 3.968
C-H: O=CC[C](O)C=O + [H]; 3.486
O-H: [O]C(C=O)CC=O + [H]; 4.659
C-H: O=[C]C(O)CC=O + [H]; 3.935

## O=CCCB(O)O

C-C: [CH]=O + [CH2]CB(O)O; 3.687
C-C: [CH2]C=O + [CH2]B(O)O; 3.507
C-B: [CH2]CC=O + O[B]O; 4.583
B-O: O=CCC[B]O + [OH]; 6.516
C-H: O=[C]CCB(O)O + [H]; 3.939
C-H: O=C[CH]CB(O)O + [H]; 3.781
C-H: O=CC[CH]B(O)O + [H]; 4.191
O-H: [O]B(O)CCC=O + [H]; 4.978

## O=CCCBr

C-C: [CH]=O + [CH2]CBr; 3.503
C-C: [CH2]C=O + [CH2]Br; 3.572
C-Br: [CH2]CC=O + [Br]; 3.042
C-H: O=[C]CCBr + [H]; 3.884
C-H: O=C[CH]CBr + [H]; 3.936
C-H: O=CC[CH]Br + [H]; 4.305

## O=CCCC(F)(F)F

C-C: [CH]=O + [CH2]CC(F)(F)F; 3.658
C-C: [CH2]C=O + [CH2]C(F)(F)F; 3.742
C-C: [CH2]CC=O + F[C](F)F; 4.392
C-F: O=CCC[C](F)F + [F]; 5.543
C-H: O=[C]CCC(F)(F)F + [H]; 3.915
C-H: O=C[CH]CC(F)(F)F + [H]; 4.014
C-H: O=CC[CH]C(F)(F)F + [H]; 4.448